**Heats of reaction (computed, isolated molecules, 298.15 K, ±0.02 eV)**

| reaction | heat of reaction (eV) |
| --- | --- |
| CC(=O)C=CC(C)C + water, O = CC(=O)CC(O)C(C)C | -0.456 |
| CN=C(C)CC(O)C(C)C + water, O = CC(=O)CC(O)C(C)C + methylamine, CN | 0.051 |
| COC(C)(O)CC(O)C(C)C = CC(=O)CC(O)C(C)C + methanol, CO | 0.348 |
| CC(C)C(O)CC(C)(O)O = CC(=O)CC(O)C(C)C + water, O | 0.187 |
| CC(=O)CC(O)(Cl)C(N)=O + hydrogen chloride, Cl = CC(=O)CC(O)C(N)=O + chlorine, ClCl | 1.355 |
| CC(=O)CC(C)O + formamide, NC=O = CC(=O)CC(O)C(N)=O + methane, C | -0.428 |
| CC(O)(C#N)CC(O)C(N)=O = CC(=O)CC(O)C(N)=O + hydrogen cyanide, C#N | 0.440 |
| CC(=O)C=CC(N)=O + water, O = CC(=O)CC(O)C(N)=O | -0.613 |
| acetone, CC(C)=O + CC(O)C=O = CC(=O)CC(O)C=O + methane, C | -0.130 |
| CN=C(C)CC(O)C=O + water, O = CC(=O)CC(O)C=O + methylamine, CN | 0.096 |
| 2-butanone, CCC(C)=O + O=CCO = CC(=O)CC(O)C=O + methane, C | -0.281 |
| CC(O)(C#N)CC(O)C=O = CC(=O)CC(O)C=O + hydrogen cyanide, C#N | 0.519 |
| CC(=O)CC(=O)F + hydrogen, [H][H] = CC(=O)CC(O)F | -0.537 |
| CC(CC(O)F)=NO + water, O = CC(=O)CC(O)F + hydroxylamine, NO | 0.455 |
| CC(O)(C#N)CC(O)F = CC(=O)CC(O)F + hydrogen cyanide, C#N | 0.456 |
| CC(=O)C(Cl)C(O)F + hydrogen chloride, Cl = CC(=O)CC(O)F + chlorine, ClCl | 1.116 |
| ethane, CC + O=CCC(O)O = CC(=O)CC(O)O + methane, C | -0.488 |
| CC(O)CC(O)O = CC(=O)CC(O)O + hydrogen, [H][H] | 0.611 |
| CC(=O)C(Cl)C(O)O + hydrogen chloride, Cl = CC(=O)CC(O)O + chlorine, ClCl | 1.144 |
| COC(C)(O)CC(O)S = CC(=O)CC(O)S + methanol, CO | 0.312 |
| CN=C(C)CC(O)S + water, O = CC(=O)CC(O)S + methylamine, CN | -0.033 |
| CC(CC(O)S)=NO + water, O = CC(=O)CC(O)S + hydroxylamine, NO | 0.436 |
| CC(=O)CC(=O)S + hydrogen, [H][H] = CC(=O)CC(O)S | -0.525 |
| CC(=O)C=CS(C)=O + water, O = CC(=O)CC(O)S(C)=O | -0.620 |
| CC(=O)C(Cl)C(O)S(C)=O + hydrogen chloride, Cl = CC(=O)CC(O)S(C)=O + chlorine, ClCl | 1.108 |
| CS(=O)C(O)CC(C)(O)O = CC(=O)CC(O)S(C)=O + water, O | 0.278 |
| CC(CC(O)S(C)=O)=NO + water, O = CC(=O)CC(O)S(C)=O + hydroxylamine, NO | 0.443 |
| CC(=O)CC(N)O + 2 water, O = CC(=O)CC(O)[N+](=O)[O-] + 3 hydrogen, [H][H] | 4.704 |
| CN=C(C)CC(O)[N+](=O)[O-] + water, O = CC(=O)CC(O)[N+](=O)[O-] + methylamine, CN | 0.140 |
| CC(=O)CC(O)(Cl)[N+](=O)[O-] + hydrogen chloride, Cl = CC(=O)CC(O)[N+](=O)[O-] + chlorine, ClCl | 1.199 |
| CC(O)CC(O)[N+](=O)[O-] = CC(=O)CC(O)[N+](=O)[O-] + hydrogen, [H][H] | 0.702 |